# Conformers, computed (isolated molecules, atoms numbered as in the SMILES, hydrogens last, from a machine-learned potential, ±0.4 kJ/mol)

## CC[C@@H]1CC[C@H](C2CCC2)C1

conformer: shape | relative energy (kJ/mol)
1: C1-C2-C3-C4 -179°; C5-C6-C7-C8 175° | 0.00
2: C1-C2-C3-C4 -64°; C5-C6-C7-C8 176° | 0.21
3: C1-C2-C3-C4 -64°; C5-C6-C7-C8 58° | 2.30
4: C1-C2-C3-C4 -179°; C5-C6-C7-C8 -169° | 3.62
5: C1-C2-C3-C4 -64°; C5-C6-C7-C8 -62° | 3.84

## CC[C@@H]1CC[C@H](CC(C)=O)C1

1: C1-C2-C3-C4 -64°; C5-C6-C7-C8 173°; C6-C7-C8-C9 171° | 0.00
2: C1-C2-C3-C4 -62°; C5-C6-C7-C8 67°; C6-C7-C8-C9 -173° | 0.09
3: C1-C2-C3-C4 -178°; C5-C6-C7-C8 174°; C6-C7-C8-C9 171° | 0.21
4: C1-C2-C3-C4 -178°; C5-C6-C7-C8 66°; C6-C7-C8-C9 -173° | 0.28

## CC[C@@H]1CC[C@@H](CF)C1

1: C1-C2-C3-C4 -179°; C5-C6-C7-F8 63° | 0.00
2: C1-C2-C3-C4 -62°; C5-C6-C7-F8 61° | 1.28
3: C1-C2-C3-C4 -71°; C5-C6-C7-F8 57° | 3.54
4: C1-C2-C3-C4 -178°; C5-C6-C7-F8 56° | 3.60
5: C1-C2-C3-C4 61°; C5-C6-C7-F8 57° | 11.69

## CC[C@@H]1CC[C@H](CF)C1

1: C1-C2-C3-C4 -178°; C5-C6-C7-F8 179° | 0.00
2: C1-C2-C3-C4 -63°; C5-C6-C7-F8 62° | 0.36
3: C1-C2-C3-C4 66°; C5-C6-C7-F8 63° | 6.08

## CC[C@@H]1CC[C@@H](F)C1

1: C1-C2-C3-C4 -63° | 0.00
2: C1-C2-C3-C4 65° | 5.84
3: C1-C2-C3-C4 65° | 10.43

## CC[C@@H]1CC[C@@H](OC(F)(F)F)C1

1: C1-C2-C3-C4 -63°; C5-C6-O7-C8 -148°; C6-O7-C8-F9 -177° | 0.00
2: C1-C2-C3-C4 -64°; C5-C6-O7-C8 -93°; C6-O7-C8-F9 -65° | 0.17
3: C1-C2-C3-C4 -62°; C5-C6-O7-C8 -153°; C6-O7-C8-F9 66° | 1.67
4: C1-C2-C3-C4 65°; C5-C6-O7-C8 -100°; C6-O7-C8-F9 178° | 5.25
5: C1-C2-C3-C4 65°; C5-C6-O7-C8 -149°; C6-O7-C8-F9 -178° | 5.49